# Reaction enthalpies from bond strengths, computed (gas phase, 298.15 K, bond dissociation enthalpies in kJ/mol, machine-learned potential, ±3 kJ/mol)

CC(C)(C)C(Cl)NC(=O)c1ccccc1 + [H][H] -> CC(C)(C)C(N)Cl + O=Cc1ccccc1: ΔH 24 kJ/mol
  broken: N-C in CC(C)(C)C(Cl)NC(=O)c1ccccc1 400, H-H in [H][H] 435
  formed: N-H in CC(C)(C)C(N)Cl 431, C-H in O=Cc1ccccc1 380